## Conformers of CC[C@H](CO)[C@H]1C[C@](N)(Cl)CCC[C@H]1NC(=O)c1ccccn1, computed (isolated molecules, atoms numbered as in the SMILES, hydrogens last, machine-learned potential, ±0.4 kJ/mol)

conformer	shape	relative energy (kJ/mol)
1	C1-C2-C3-C4 -58°; C2-C3-C4-O5 93°; C3-C4-O5-H32 66°; C2-C3-C6-C7 81°; C7-C8-N9-H36 -50°; hydrogen bond O5-H···O17 2.01 Å	0.0
2	C1-C2-C3-C4 -79°; C2-C3-C4-O5 -180°; C3-C4-O5-H32 -179°; C2-C3-C6-C7 -57°; C7-C8-N9-H36 -172°	5.6
3	C1-C2-C3-C4 -79°; C2-C3-C4-O5 179°; C3-C4-O5-H32 -66°; C2-C3-C6-C7 -64°; C7-C8-N9-H36 -178°; hydrogen bond N15-H···N23 2.14 Å	14.7
4	C1-C2-C3-C4 -121°; C2-C3-C4-O5 55°; C3-C4-O5-H32 177°; C2-C3-C6-C7 170°; C7-C8-N9-H36 -178°	23.5
5	C1-C2-C3-C4 -163°; C2-C3-C4-O5 81°; C3-C4-O5-H32 69°; C2-C3-C6-C7 80°; C7-C8-N9-H36 75°; hydrogen bond O5-H···O17 2.17 Å	24.8